# Vibrations, computed (gas phase, harmonic)

## C=C[C@H](O)C(=O)CO, C5H8O3

Harmonic vibrations (cm^-1): 52, 83, 98, 196, 259, 306, 362, 378, 412, 430, 457, 547, 677, 756, 846, 955, 960, 998, 1016, 1070, 1146, 1160, 1181, 1252, 1282, 1308, 1318, 1338, 1420, 1460, 1466, 1489, 1692, 1764, 2987, 3022, 3054, 3148, 3168, 3244, 3724, 3747
Zero-point energy: 80.4 kcal/mol
Entropy at 298.15 K (vibrations below 60 cm^-1 counted as 60): 387.6 J/(mol K)
Rotational constants (GHz): 2.962, 1.489, 1.045

## C=CC[C@H](O)C(=O)CO, C6H10O3

Harmonic vibrations (cm^-1): 58, 72, 100, 125, 188, 220, 292, 349, 367, 402, 424, 446, 479, 560, 679, 756, 831, 895, 920, 945, 995, 1025, 1034, 1080, 1122, 1156, 1200, 1226, 1279, 1281, 1315, 1320, 1339, 1371, 1445, 1461, 1462, 1483, 1494, 1693, 1762, 2986, 3018, 3046, 3054, 3093, 3140, 3173, 3237, 3731, 3744
Zero-point energy: 98.5 kcal/mol
Entropy at 298.15 K (vibrations below 60 cm^-1 counted as 60): 412.4 J/(mol K)
Rotational constants (GHz): 1.957, 1.280, 0.935

## CC(=O)N[C@H](O)C(=O)CO, C5H9NO4

Harmonic vibrations (cm^-1): 34, 52, 79, 109, 116, 134, 233, 279, 312, 352, 379, 438, 460, 516, 557, 583, 633, 716, 722, 849, 948, 1016, 1027, 1064, 1074, 1114, 1162, 1201, 1230, 1264, 1277, 1318, 1380, 1406, 1438, 1467, 1481, 1487, 1500, 1558, 1722, 1777, 2996, 3030, 3062, 3065, 3146, 3156, 3630, 3724, 3752
Zero-point energy: 94.4 kcal/mol
Entropy at 298.15 K (vibrations below 60 cm^-1 counted as 60): 439.7 J/(mol K)
Rotational constants (GHz): 3.382, 0.661, 0.570

## C[C@H](O)C(=O)CO, C4H8O3

Harmonic vibrations (cm^-1): 68, 100, 199, 246, 291, 353, 365, 415, 418, 463, 564, 692, 833, 942, 956, 1046, 1090, 1129, 1158, 1212, 1267, 1295, 1320, 1362, 1414, 1435, 1462, 1493, 1500, 1511, 1761, 2977, 3014, 3049, 3052, 3132, 3145, 3738, 3744
Zero-point energy: 77.5 kcal/mol
Entropy at 298.15 K (vibrations below 60 cm^-1 counted as 60): 364.6 J/(mol K)
Rotational constants (GHz): 4.861, 1.774, 1.377

## CN(C)[C@H](O)C(=O)CO, C5H11NO3

Harmonic vibrations (cm^-1): 80, 102, 110, 169, 221, 234, 242, 288, 329, 376, 410, 472, 515, 560, 581, 656, 687, 818, 887, 993, 1064, 1073, 1098, 1117, 1120, 1189, 1200, 1218, 1247, 1284, 1312, 1360, 1392, 1444, 1448, 1466, 1479, 1483, 1492, 1505, 1514, 1529, 1775, 3000, 3012, 3016, 3044, 3094, 3096, 3106, 3128, 3131, 3635, 3701
Zero-point energy: 106.5 kcal/mol
Entropy at 298.15 K (vibrations below 60 cm^-1 counted as 60): 406.4 J/(mol K)
Rotational constants (GHz): 2.017, 1.455, 1.088

## COc1ccc([C@H](O)C(=O)CO)cc1, C10H12O4

Harmonic vibrations (cm^-1): 32, 47, 52, 95, 104, 161, 170, 239, 246, 272, 332, 355, 368, 384, 423, 427, 451, 485, 505, 565, 598, 642, 727, 757, 766, 825, 833, 852, 900, 948, 983, 1008, 1029, 1067, 1081, 1125, 1143, 1176, 1183, 1193, 1214, 1230, 1241, 1271, 1290, 1315, 1330, 1340, 1375, 1428, 1455, 1460, 1480, 1489, 1507, 1517, 1555, 1632, 1665, 1760, 2978, 3019, 3023, 3054, 3093, 3162, 3171, 3190, 3210, 3222, 3723, 3747
Zero-point energy: 131.1 kcal/mol
Entropy at 298.15 K (vibrations below 60 cm^-1 counted as 60): 487.7 J/(mol K)
Rotational constants (GHz): 1.368, 0.346, 0.313